**Computed conformers (gas phase, atoms numbered as in the SMILES, hydrogens last, ±0.1 kcal/mol)**

**CC(=O)N[C@@](N)(O)Cc1ccc(N)cc1**

conformer: shape | ΔE (kcal/mol)
1: C1-C2-N4-C5 -176°; C2-N4-C5-N6 -166°; N4-C5-N6-H20 -165°; N4-C5-O7-H22 48°; N4-C5-C8-C9 175°; hydrogen bond O7-H···O3 1.89 Å | 0.00
2: C1-C2-N4-C5 176°; C2-N4-C5-N6 -70°; N4-C5-N6-H20 171°; N4-C5-O7-H22 -55°; N4-C5-C8-C9 45°; hydrogen bond O7-H···O3 1.99 Å | 0.85
3: C1-C2-N4-C5 -176°; C2-N4-C5-N6 -70°; N4-C5-N6-H20 59°; N4-C5-O7-H22 -57°; N4-C5-C8-C9 -49°; hydrogen bond O7-H···O3 2.09 Å | 1.36
4: C1-C2-N4-C5 177°; C2-N4-C5-N6 -71°; N4-C5-N6-H20 179°; N4-C5-O7-H22 -55°; N4-C5-C8-C9 175°; hydrogen bond O7-H···O3 1.98 Å | 1.63
5: C1-C2-N4-C5 176°; C2-N4-C5-N6 57°; N4-C5-N6-H20 -166°; N4-C5-O7-H22 -90°; N4-C5-C8-C9 173°; hydrogen bond N6-H···O3 2.14 Å | 1.93

**CC(=O)N[C@@]1(O)N[C@@]1(F)Oc1ccnc([N+](=O)[O-])c1**

1: C1-C2-N4-C5 172°; C2-N4-C5-O6 49°; N4-C5-O6-H24 -46°; N7-C8-O10-C11 143°; C8-O10-C11-C12 9°; hydrogen bond O6-H···O3 1.91 Å | 0.00
2: C1-C2-N4-C5 177°; C2-N4-C5-O6 48°; N4-C5-O6-H24 -47°; N7-C8-O10-C11 144°; C8-O10-C11-C12 8°; hydrogen bond O6-H···O3 1.90 Å | 0.07
3: C1-C2-N4-C5 177°; C2-N4-C5-O6 49°; N4-C5-O6-H24 -49°; N7-C8-O10-C11 143°; C8-O10-C11-C12 -169°; hydrogen bond O6-H···O3 1.94 Å | 0.52
4: C1-C2-N4-C5 179°; C2-N4-C5-O6 49°; N4-C5-O6-H24 -50°; N7-C8-O10-C11 143°; C8-O10-C11-C12 -170°; hydrogen bond O6-H···O3 1.94 Å | 0.67